Calculated electron affinities of radicals (isolated molecules, 298.15 K, machine-learned potential, ±0.02 eV)

radical          anion             electron affinity (eV)
CCC([O])C1CNCO1  CCC([O-])C1CNCO1  2.456
CCC(O)C1C[N]CO1  CCC(O)C1C[N-]CO1  1.307